**Computed bond dissociation enthalpies (isolated molecules, 298.15 K, machine-learned potential, ±2 kJ/mol)**

O=CCC(=O)C=CCCO

bond	radicals formed	bond dissociation enthalpy (kJ/mol)
C-C	[CH2]C=CC(=O)CC=O + [CH2]O	293
C-C	[CH2]C=O + O=[C]C=CCCO	316
C-C	formyl radical ([CH]=O) + [CH2]C(=O)C=CCCO	319
C-H	O=CCC(=O)C=C[CH]CO + hydrogen atom ([H])	356
C-H	O=[C]CC(=O)C=CCCO + hydrogen atom ([H])	375
C-H	O=C[CH]C(=O)C=CCCO + hydrogen atom ([H])	380
C-H	O=CCC(=O)C=CC[CH]O + hydrogen atom ([H])	392
C-O	[CH2]CC=CC(=O)CC=O + hydroxyl radical ([OH])	398
C-C	O=[C]CC=O + [CH]=CCCO	409
C-C	[CH]=CC(=O)CC=O + [CH2]CO	430
O-H	[O]CCC=CC(=O)CC=O + hydrogen atom ([H])	444
C-H	O=CCC(=O)[C]=CCCO + hydrogen atom ([H])	448
C-H	O=CCC(=O)C=[C]CCO + hydrogen atom ([H])	451

CC(=O)CC=CC=CC=O

bond	radicals formed	bond dissociation enthalpy (kJ/mol)
C-C	acetyl radical (C[C]=O) + [CH2]C=CC=CC=O	259
C-H	CC(=O)[CH]C=CC=CC=O + hydrogen atom ([H])	317
C-C	methyl radical ([CH3]) + O=[C]CC=CC=CC=O	355
C-H	CC(=O)CC=CC=C[C]=O + hydrogen atom ([H])	378
C-C	[CH2]C(C)=O + [CH]=CC=CC=O	403
C-H	[CH2]C(=O)CC=CC=CC=O + hydrogen atom ([H])	404
C-C	[CH]=CC=CCC(C)=O + formyl radical ([CH]=O)	415
C-H	CC(=O)CC=[C]C=CC=O + hydrogen atom ([H])	417
C-H	CC(=O)CC=C[C]=CC=O + hydrogen atom ([H])	433
C-H	CC(=O)C[C]=CC=CC=O + hydrogen atom ([H])	461
C-H	CC(=O)CC=CC=[C]C=O + hydrogen atom ([H])	474
C-C	[CH]=CCC(C)=O + [CH]=CC=O	498

c1snnc1OCc1cc2sncc2nn1

bond	radicals formed	bond dissociation enthalpy (kJ/mol)
C-O	[O]c1csnn1 + [CH2]c1cc2sncc2nn1	221
C-H	[CH](Oc1csnn1)c1cc2sncc2nn1 + hydrogen atom ([H])	361
C-C	[CH2]Oc1csnn1 + [c]1cc2sncc2nn1	422
C-O	[c]1csnn1 + [O]Cc1cc2sncc2nn1	439
C-H	[c]1nsc2cc(COc3csnn3)nnc12 + hydrogen atom ([H])	467
C-H	[c]1c(COc2csnn2)nnc2cnsc12 + hydrogen atom ([H])	469
C-H	[c]1snnc1OCc1cc2sncc2nn1 + hydrogen atom ([H])	503

COC(=O)c1cc(C(C)(C)C)cc(F)n1

bond	radicals formed	bond dissociation enthalpy (kJ/mol)
C-C	COC(=O)c1cc([C](C)C)cc(F)n1 + methyl radical ([CH3])	319
C-O	methyl radical ([CH3]) + CC(C)(C)c1cc(F)nc(C([O])=O)c1	368
C-H	[CH2]OC(=O)c1cc(C(C)(C)C)cc(F)n1 + hydrogen atom ([H])	415
C-O	methoxy radical (C[O]) + CC(C)(C)c1cc(F)nc([C]=O)c1	422
C-C	COC(=O)c1c[c]cc(F)n1 + tert-butyl radical (C[C](C)C)	422
C-C	CO[C]=O + CC(C)(C)c1c[c]nc(F)c1	426
C-H	[CH2]C(C)(C)c1cc(F)nc(C(=O)OC)c1 + hydrogen atom ([H])	429
C-H	COC(=O)c1cc(C(C)(C)C)[c]c(F)n1 + hydrogen atom ([H])	478
C-H	COC(=O)c1[c]c(C(C)(C)C)cc(F)n1 + hydrogen atom ([H])	481
C-F	COC(=O)c1cc(C(C)(C)C)c[c]n1 + fluorine atom ([F])	529

Nc1ccc(C(O)C(=O)CO)cc1

bond	radicals formed	bond dissociation enthalpy (kJ/mol)
C-C	Nc1ccc([CH]O)cc1 + O=[C]CO	304
C-H	Nc1ccc([C](O)C(=O)CO)cc1 + hydrogen atom ([H])	306
C-O	Nc1ccc([CH]C(=O)CO)cc1 + hydroxyl radical ([OH])	319
C-H	Nc1ccc(C(O)C(=O)[CH]O)cc1 + hydrogen atom ([H])	338
C-C	Nc1ccc(C(O)[C]=O)cc1 + [CH2]O	357
C-C	Nc1cc[c]cc1 + O=C([CH]O)CO	360
C-O	[CH2]C(=O)C(O)c1ccc(N)cc1 + hydroxyl radical ([OH])	372
N-H	[NH]c1ccc(C(O)C(=O)CO)cc1 + hydrogen atom ([H])	383
C-N	amino radical ([NH2]) + O=C(CO)C(O)c1cc[c]cc1	439
O-H	Nc1ccc(C([O])C(=O)CO)cc1 + hydrogen atom ([H])	450
O-H	Nc1ccc(C(O)C(=O)C[O])cc1 + hydrogen atom ([H])	450
C-H	Nc1c[c]c(C(O)C(=O)CO)cc1 + hydrogen atom ([H])	471
C-H	Nc1[c]cc(C(O)C(=O)CO)cc1 + hydrogen atom ([H])	474

CS(=O)(=O)C(CCl)C(=O)NCF

bond	radicals formed	bond dissociation enthalpy (kJ/mol)
C-S	C[S](=O)=O + O=C([CH]CCl)NCF	268
C-S	methyl radical ([CH3]) + O=C(NCF)C(CCl)[S](=O)=O	300
C-Cl	[CH2]C(C(=O)NCF)S(C)(=O)=O + chlorine atom ([Cl])	334
C-C	CS(=O)(=O)[CH]C(=O)NCF + [CH2]Cl	356
C-C	CS(=O)(=O)[CH]CCl + O=[C]NCF	362
C-H	CS(=O)(=O)[C](CCl)C(=O)NCF + hydrogen atom ([H])	393
C-H	CS(=O)(=O)C([CH]Cl)C(=O)NCF + hydrogen atom ([H])	407
C-H	CS(=O)(=O)C(CCl)C(=O)N[CH]F + hydrogen atom ([H])	412
C-N	CS(=O)(=O)C([C]=O)CCl + [NH]CF	415
C-N	CS(=O)(=O)C(CCl)C([NH])=O + [CH2]F	431
C-H	[CH2]S(=O)(=O)C(CCl)C(=O)NCF + hydrogen atom ([H])	434
C-F	[CH2]NC(=O)C(CCl)S(C)(=O)=O + fluorine atom ([F])	450
N-H	CS(=O)(=O)C(CCl)C(=O)[N]CF + hydrogen atom ([H])	462